# Heats of reaction (computed, gas phase, 298.15 K, ±0.7 kcal/mol)

reaction: type; reaction enthalpy (kcal/mol)
CO + Cc1ncnn1C(F)(F)F ⇌ OCc1ncnn1C(F)(F)F + C: reverse of the exchange of groups with methane; -3.7
OCc1nc(Cl)nn1C(F)(F)F + Cl ⇌ OCc1ncnn1C(F)(F)F + ClCl: reverse of the chlorination of the aromatic ring; 25.7